Computed bond dissociation enthalpies (gas phase, 298.15 K, some bonds left out, ±2 kJ/mol)

**FC(F)(F)c1ccc(CP)cc1**

| bond | radicals formed | bond dissociation enthalpy (kJ/mol) |
| --- | --- | --- |
| C-P | [CH2]c1ccc(C(F)(F)F)cc1 + [PH2] | 248 |
| P-H | FC(F)(F)c1ccc(C[PH])cc1 + [H] | 342 |
| C-H | FC(F)(F)c1ccc([CH]P)cc1 + [H] | 365 |
| C-C | FC(F)(F)c1cc[c]cc1 + [CH2]P | 418 |
| C-C | F[C](F)F + PCc1cc[c]cc1 | 465 |
| C-H | FC(F)(F)c1c[c]c(CP)cc1 + [H] | 474 |
| C-H | FC(F)(F)c1[c]cc(CP)cc1 + [H] | 477 |
| C-F | [F] + F[C](F)c1ccc(CP)cc1 | 499 |

**COCCc1cccc(C(C)=O)c1**

| bond | radicals formed | bond dissociation enthalpy (kJ/mol) |
| --- | --- | --- |
| C-C | [CH2]OC + [CH2]c1cccc(C(C)=O)c1 | 314 |
| C-O | [CH3] + CC(=O)c1cccc(CC[O])c1 | 351 |
| C-C | COCCc1cccc([C]=O)c1 + [CH3] | 355 |
| C-O | C[O] + [CH2]Cc1cccc(C(C)=O)c1 | 362 |
| C-H | COC[CH]c1cccc(C(C)=O)c1 + [H] | 374 |
| C-H | CO[CH]Cc1cccc(C(C)=O)c1 + [H] | 398 |
| C-H | [CH2]OCCc1cccc(C(C)=O)c1 + [H] | 403 |
| C-H | [CH2]C(=O)c1cccc(CCOC)c1 + [H] | 404 |
| C-C | COCCc1c[c]ccc1 + C[C]=O | 410 |
| C-C | [CH2]COC + CC(=O)c1c[c]ccc1 | 435 |
| C-H | COCCc1[c]c(C(C)=O)ccc1 + [H] | 468 |
| C-H | COCCc1cc[c]c(C(C)=O)c1 + [H] | 468 |
| C-H | COCCc1[c]ccc(C(C)=O)c1 + [H] | 471 |
| C-H | COCCc1c[c]cc(C(C)=O)c1 + [H] | 471 |

**C=CCC=CC(C=O)C(C)=O**

| bond | radicals formed | bond dissociation enthalpy (kJ/mol) |
| --- | --- | --- |
| C-C | C=CCC=C[CH]C=O + C[C]=O | 251 |
| C-C | C=CCC=C[CH]C(C)=O + [CH]=O | 257 |
| C-H | C=C[CH]C=CC(C=O)C(C)=O + [H] | 323 |
| C-H | C=CCC=C[C](C=O)C(C)=O + [H] | 328 |
| C-C | C=CCC=CC([C]=O)C=O + [CH3] | 357 |
| C-C | [CH]=C + [CH2]C=CC(C=O)C(C)=O | 357 |
| C-C | [CH2]C=C + [CH]=CC(C=O)C(C)=O | 362 |
| C-H | C=CCC=CC([C]=O)C(C)=O + [H] | 375 |
| C-C | [CH]=CCC=C + CC(=O)[CH]C=O | 376 |
| C-H | [CH2]C(=O)C(C=O)C=CCC=C + [H] | 402 |
| C-H | C=[C]CC=CC(C=O)C(C)=O + [H] | 453 |
| C-H | C=CC[C]=CC(C=O)C(C)=O + [H] | 454 |
| C-H | C=CCC=[C]C(C=O)C(C)=O + [H] | 456 |
| C-H | [CH]=CCC=CC(C=O)C(C)=O + [H] | 465 |

**Cc1nccc(C(N)=O)n1**

| bond | radicals formed | bond dissociation enthalpy (kJ/mol) |
| --- | --- | --- |
| C-H | [CH2]c1nccc(C(N)=O)n1 + [H] | 387 |
| C-C | Cc1n[c]ccn1 + N[C]=O | 410 |
| C-C | [CH3] + NC(=O)c1ccn[c]n1 | 432 |
| C-N | Cc1nccc([C]=O)n1 + [NH2] | 443 |
| C-H | Cc1n[c]cc(C(N)=O)n1 + [H] | 447 |
| N-H | Cc1nccc(C([NH])=O)n1 + [H] | 489 |
| C-H | Cc1nc[c]c(C(N)=O)n1 + [H] | 490 |

**COC(=O)c1ccc2ccc(C(N)=O)nc2c1**

| bond | radicals formed | bond dissociation enthalpy (kJ/mol) |
| --- | --- | --- |
| C-O | [CH3] + NC(=O)c1ccc2ccc(C([O])=O)cc2n1 | 369 |
| C-C | COC(=O)c1ccc2cc[c]nc2c1 + N[C]=O | 414 |
| C-H | [CH2]OC(=O)c1ccc2ccc(C(N)=O)nc2c1 + [H] | 415 |
| C-O | C[O] + NC(=O)c1ccc2ccc([C]=O)cc2n1 | 422 |
| C-N | COC(=O)c1ccc2ccc([C]=O)nc2c1 + [NH2] | 439 |
| C-C | CO[C]=O + NC(=O)c1ccc2cc[c]cc2n1 | 450 |
| C-H | COC(=O)c1ccc2[c]cc(C(N)=O)nc2c1 + [H] | 472 |
| C-H | COC(=O)c1c[c]c2ccc(C(N)=O)nc2c1 + [H] | 474 |
| C-H | COC(=O)c1[c]cc2ccc(C(N)=O)nc2c1 + [H] | 479 |
| C-H | COC(=O)c1ccc2c[c]c(C(N)=O)nc2c1 + [H] | 484 |
| C-H | COC(=O)c1[c]c2nc(C(N)=O)ccc2cc1 + [H] | 484 |
| N-H | COC(=O)c1ccc2ccc(C([NH])=O)nc2c1 + [H] | 486 |

**CC(C)C1CCCC(S(C)(=O)=O)O1**

| bond | radicals formed | bond dissociation enthalpy (kJ/mol) |
| --- | --- | --- |
| C-S | CC(C)C1CCC[CH]O1 + C[S](=O)=O | 286 |
| C-S | CC(C)C1CCCC([S](=O)=O)O1 + [CH3] | 291 |
| C-C | C[CH]C + CS(=O)(=O)C1CCC[CH]O1 | 365 |
| C-C | [CH3] + C[CH]C1CCCC(S(C)(=O)=O)O1 | 372 |
| C-H | CC(C)C1CCC[C](S(C)(=O)=O)O1 + [H] | 395 |
| C-H | CC(C)[C]1CCCC(S(C)(=O)=O)O1 + [H] | 401 |
| C-H | C[C](C)C1CCCC(S(C)(=O)=O)O1 + [H] | 407 |
| C-H | CC(C)C1C[CH]CC(S(C)(=O)=O)O1 + [H] | 415 |
| C-H | CC(C)C1[CH]CCC(S(C)(=O)=O)O1 + [H] | 418 |
| C-H | [CH2]C(C)C1CCCC(S(C)(=O)=O)O1 + [H] | 426 |
| C-H | [CH2]S(=O)(=O)C1CCCC(C(C)C)O1 + [H] | 438 |

**Cc1cc(NC(N)[N+](=O)[O-])c2nnc3nccnc3c2c1**

| bond | radicals formed | bond dissociation enthalpy (kJ/mol) |
| --- | --- | --- |
| C-N | Cc1cc([NH])c2nnc3nccnc3c2c1 + N[CH][N+](=O)[O-] | 263 |
| C-N | Cc1cc(N[CH][N+](=O)[O-])c2nnc3nccnc3c2c1 + [NH2] | 318 |
| C-H | Cc1cc(N[C](N)[N+](=O)[O-])c2nnc3nccnc3c2c1 + [H] | 332 |
| C-H | [CH2]c1cc(NC(N)[N+](=O)[O-])c2nnc3nccnc3c2c1 + [H] | 373 |
| N-H | Cc1cc([N]C(N)[N+](=O)[O-])c2nnc3nccnc3c2c1 + [H] | 399 |
| C-C | [CH3] + NC(Nc1c[c]cc2c1nnc1nccnc12)[N+](=O)[O-] | 437 |
| N-H | Cc1cc(NC([NH])[N+](=O)[O-])c2nnc3nccnc3c2c1 + [H] | 438 |
| C-H | Cc1cc(NC(N)[N+](=O)[O-])c2nnc3n[c]cnc3c2c1 + [H] | 447 |
| C-H | Cc1cc(NC(N)[N+](=O)[O-])c2nnc3nc[c]nc3c2c1 + [H] | 448 |
| C-N | Cc1c[c]c2nnc3nccnc3c2c1 + [NH]C(N)[N+](=O)[O-] | 455 |
| C-H | Cc1[c]c(NC(N)[N+](=O)[O-])c2nnc3nccnc3c2c1 + [H] | 476 |
| C-H | Cc1[c]c2c(nnc3nccnc32)c(NC(N)[N+](=O)[O-])c1 + [H] | 483 |